# Reaction enthalpies from bond strengths (computed, isolated molecules, 298.15 K, bond dissociation enthalpies in kcal/mol, ±0.5 kcal/mol)

C#CCC1OC1Cl + ClCl -> C#CCl + ClCC1OC1Cl
Broken: C-C in C#CCC1OC1Cl 121.4, Cl-Cl in ClCl 57.8
Formed: C-Cl in C#CCl 109.6, C-Cl in ClCC1OC1Cl 80.2
ΔH = 179.2 - 189.8 = -10.6 kcal/mol